# Vibrations of CC(=O)C[P@H]P(C)C, C5H12OP2, computed (isolated molecules, harmonic)

Harmonic vibrations (cm^-1): 60, 70, 73, 94, 118, 171, 195, 214, 218, 249, 279, 391, 459, 491, 559, 675, 680, 724, 737, 759, 822, 838, 888, 911, 931, 976, 1014, 1031, 1145, 1227, 1266, 1314, 1330, 1392, 1450, 1467, 1469, 1475, 1476, 1486, 1487, 1754, 2386, 3024, 3029, 3045, 3058, 3113, 3119, 3121, 3123, 3126, 3131, 3160
Zero-point energy: 101.2 kcal/mol
Entropy at 298.15 K (vibrations below 60 cm^-1 counted as 60): 450.1 J/(mol K)
Rotational constants (GHz): 2.105, 0.958, 0.860